Deprotonation enthalpies of CC(=O)Nc1cc(CO)no1 (computed, isolated molecules, 298.15 K, ±2 kJ/mol)

ion formed: atom, deprotonation enthalpy (kJ/mol)
CC(=O)[N-]c1cc(CO)no1: N, 1391.0
[CH2-]C(=O)Nc1cc(CO)no1: C, 1488.9
CC(=O)Nc1cc(C[O-])no1: O, 1521.6